Conformers (calculated, gas phase, atoms numbered as in the SMILES, hydrogens last, machine-learned potential, ±0.1 kcal/mol)

**N#C[C@@H]1CCC[C@]1(O)NC(=O)c1ncn[nH]1**

conformer,shape,relative energy (kcal/mol)
1,C6-C7-O8-H24 -178°; C6-C7-N9-C10 172°; C7-N9-C10-O11 0°; N9-C10-C12-N13 1°; hydrogen bond O8-H···O11 2.04 Å,0.00
2,C6-C7-O8-H24 -70°; C6-C7-N9-C10 75°; C7-N9-C10-O11 2°; N9-C10-C12-N13 0°; hydrogen bond O8-H···O11 2.00 Å,1.06
3,C6-C7-O8-H24 -69°; C6-C7-N9-C10 73°; C7-N9-C10-O11 2°; N9-C10-C12-N13 1°; hydrogen bond O8-H···O11 2.00 Å,1.24
4,C6-C7-O8-H24 -67°; C6-C7-N9-C10 75°; C7-N9-C10-O11 -4°; N9-C10-C12-N13 0°; hydrogen bond O8-H···O11 2.13 Å,1.81
5,C6-C7-O8-H24 -165°; C6-C7-N9-C10 160°; C7-N9-C10-O11 -3°; N9-C10-C12-N13 1°; hydrogen bond O8-H···O11 1.89 Å,2.53

**N#C[C@@H]1CCC[C@H]1C(F)F**

conformer,shape,relative energy (kcal/mol)
1,C6-C7-C8-F9 174°,0.00
2,C6-C7-C8-F9 -67°,0.95
3,C6-C7-C8-F9 -67°,1.35